Computed enthalpies of homolysis (gas phase, 298.15 K, ±0.02 eV):

**COC1CCSC1**

bond: radicals formed, enthalpy of homolysis (eV)
C-H: COC1[CH]CSC1 + [H], 4.346
C-H: CO[C]1CCSC1 + [H], 4.155
C-H: [CH2]OC1CCSC1 + [H], 4.147
C-H: COC1C[CH]SC1 + [H], 3.986
C-H: COC1[CH]SCC1 + [H], 3.900
C-O: C[O] + [CH]1CCSC1, 3.703
C-O: [CH3] + [O]C1CCSC1, 3.664

**C1=C(C2CCC2)CCC1**

C-H: [C]1=C(C2CCC2)CCC1 + [H], 4.940
C-C: [C]1=CCCC1 + [CH]1CCC1, 4.611
C-H: [CH]1CCC1C1=CCCC1 + [H], 4.362
C-H: [CH]1CC(C2=CCCC2)C1 + [H], 4.348
C-H: [CH]1CC=C(C2CCC2)C1 + [H], 4.196
C-H: [CH]1CCC=C1C1CCC1 + [H], 3.720
C-H: C1=C([C]2CCC2)CCC1 + [H], 3.678
C-H: [CH]1C=C(C2CCC2)CC1 + [H], 3.659